Reaction energies, computed (gas phase, 298.15 K, machine-learned potential, ±3 kJ/mol):

{"reaction": "COC(=O)CC#CCCl + O = CO + O=C(O)CC#CCCl", "reaction_enthalpy_kj_per_mol": 21.2, "gibbs_energy_of_reaction_kj_per_mol": 15.8}
{"reaction": "COC(=O)CC#CCc1ccccc1 + O = CO + O=C(O)CC#CCc1ccccc1", "reaction_enthalpy_kj_per_mol": 21.1, "gibbs_energy_of_reaction_kj_per_mol": 16.0}
{"reaction": "COCC#CC1CO1 + C = CC#CC1CO1 + COC", "reaction_enthalpy_kj_per_mol": 8.7, "gibbs_energy_of_reaction_kj_per_mol": 0.6}
{"reaction": "COCC#CCC1CCC1 + [H][H] = CCCCCC#CCOC", "reaction_enthalpy_kj_per_mol": -138.0, "gibbs_energy_of_reaction_kj_per_mol": -108.4}
{"reaction": "COCC#CCCO + C = C#CCOC + CCCO", "reaction_enthalpy_kj_per_mol": 33.6, "gibbs_energy_of_reaction_kj_per_mol": 26.3}
{"reaction": "COCC#CCCc1ccccc1 + [H][H] = COCC=CCCc1ccccc1", "reaction_enthalpy_kj_per_mol": -168.7, "gibbs_energy_of_reaction_kj_per_mol": -130.2}
{"reaction": "COCC#CCN + C = CC#CCOC + CN", "reaction_enthalpy_kj_per_mol": 12.8, "gibbs_energy_of_reaction_kj_per_mol": 3.6}
{"reaction": "COCC#CCOC(C)=O + C = CC#CCOC(C)=O + COC", "reaction_enthalpy_kj_per_mol": 9.6, "gibbs_energy_of_reaction_kj_per_mol": -1.8}